## Enthalpies of isomers (computed, gas phase, 298.15 K)

### C8H9BrN2O3S (±3 kJ/mol)

isomer: ΔH relative to the lowest isomer listed (kJ/mol)
- COC(=O)CSc1c(Br)cnnc1CO: 161
- NC(=O)CNS(=O)(=O)c1cccc(Br)c1: 11
- NC(=O)c1cccc(S(=O)(=O)NCBr)c1: 0

### C13H15Cl (±1 kJ/mol)

- C=C(C)[C@H]1CC[C@H]1c1ccc(Cl)cc1: 8
- C=C(C)[C@H]1CC[C@@H]1c1ccc(Cl)cc1: 0

### C12H18F3NO4S2 (±1.3 kJ/mol)

- CS(=O)(=O)[C@H]1CCCN[C@H]1C(=O)[C@@H]1C[C@@H](OC(F)(F)F)CS1: 18
- CS(=O)(=O)[C@H]1CCCN[C@H]1C(=O)[C@@H]1C[C@H](OC(F)(F)F)CS1: 8
- CS(=O)(=O)[C@H]1CCCN[C@H]1C(=O)[C@H]1C[C@@H](OC(F)(F)F)CS1: 0
- CS(=O)(=O)[C@H]1CCCN[C@H]1C(=O)[C@H]1C[C@H](OC(F)(F)F)CS1: 0

### C7H9F3O2 (±0.9 kJ/mol)

- O=C(O)[C@H]1CCC[C@H]1C(F)(F)F: 13
- O=C(O)[C@H]1CCC[C@@H]1C(F)(F)F: 0

### C12H13NO (±1 kJ/mol)

- COCc1cccc(/C=C\CC#N)c1: 8
- COCc1cccc(/C=C/CC#N)c1: 0

### C7H9N3O (±2 kJ/mol)

- C=C(OCC)c1nccnn1: 194
- c1[nH]nc2c1O[C@H]1CCN[C@@H]21: 134
- CN(C)c1ccc(C=O)nn1: 128
- COc1nnc2c(n1)CCC2: 96
- CC(=O)c1ccc(CN)nn1: 86
- CC(=O)c1ncccc1NN: 63
- CC(=O)Nc1ccc(C)nn1: 6
- CCc1ccc(C(N)=O)nn1: 0

### C12H14N2O2 (±1.1 kJ/mol)

- CC(=O)N/C=C/c1cccc(NC(C)=O)c1: 12
- CC(=O)N/C=C\c1cccc(NC(C)=O)c1: 0

### C12H11NO (±1 kJ/mol)

- N#Cc1ccc(/C=C(/O)C2CC2)cc1: 8
- N#Cc1ccc(/C=C(\O)C2CC2)cc1: 0